Conformers, calculated (isolated molecules, atoms numbered as in the SMILES, hydrogens last, ±0.4 kJ/mol)

O=C(O)/C=C\Br:

conformer	shape	energy above the lowest (kJ/mol)
1	O1-C2-O3-H7 0°; O1-C2-C4-C5 0°	0.00
2	O1-C2-O3-H7 0°; O1-C2-C4-C5 179°	3.71
3	O1-C2-O3-H7 180°; O1-C2-C4-C5 -179°	12.70
4	O1-C2-O3-H7 -180°; O1-C2-C4-C5 0°	24.69

O=C(O)/C=C\F:

conformer	shape	energy above the lowest (kJ/mol)
1	O1-C2-O3-H7 0°; O1-C2-C4-C5 -179°	0.00
2	O1-C2-O3-H7 0°; O1-C2-C4-C5 0°	0.54
3	O1-C2-O3-H7 180°; O1-C2-C4-C5 -179°	8.68
4	O1-C2-O3-H7 -180°; O1-C2-C4-C5 0°	25.71

O=C(O)/C=C/c1ccco1:

conformer	shape	energy above the lowest (kJ/mol)
1	O1-C2-O3-H11 0°; O1-C2-C4-C5 0°; C4-C5-C6-C7 180°	0.00
2	O1-C2-O3-H11 0°; O1-C2-C4-C5 -179°; C4-C5-C6-C7 -180°	2.01
3	O1-C2-O3-H11 0°; O1-C2-C4-C5 0°; C4-C5-C6-C7 0°	6.26
4	O1-C2-O3-H11 0°; O1-C2-C4-C5 180°; C4-C5-C6-C7 -1°	7.47
5	O1-C2-O3-H11 -179°; O1-C2-C4-C5 0°; C4-C5-C6-C7 -180°	21.24

O=C(O)/C=C\c1ccco1:

conformer	shape	energy above the lowest (kJ/mol)
1	O1-C2-O3-H11 0°; O1-C2-C4-C5 -1°; C4-C5-C6-C7 1°	0.00
2	O1-C2-O3-H11 0°; O1-C2-C4-C5 -28°; C4-C5-C6-C7 170°	16.34
3	O1-C2-O3-H11 0°; O1-C2-C4-C5 -1°; C4-C5-C6-C7 -180°	17.27
4	O1-C2-O3-H11 -4°; O1-C2-C4-C5 131°; C4-C5-C6-C7 169°	18.48
5	O1-C2-O3-H11 180°; O1-C2-C4-C5 180°; C4-C5-C6-C7 -179°	19.37

O=C(O)/C=C/c1cccs1:

conformer	shape	energy above the lowest (kJ/mol)
1	O1-C2-O3-H11 0°; O1-C2-C4-C5 0°; C4-C5-C6-C7 180°	0.00
2	O1-C2-O3-H11 0°; O1-C2-C4-C5 -180°; C4-C5-C6-C7 -180°	1.95
3	O1-C2-O3-H11 0°; O1-C2-C4-C5 0°; C4-C5-C6-C7 0°	4.70
4	O1-C2-O3-H11 0°; O1-C2-C4-C5 -180°; C4-C5-C6-C7 0°	6.19
5	O1-C2-O3-H11 180°; O1-C2-C4-C5 0°; C4-C5-C6-C7 -180°	22.17

O=C(O)/C=C\c1cccs1:

conformer	shape	energy above the lowest (kJ/mol)
1	O1-C2-O3-H11 0°; O1-C2-C4-C5 0°; C4-C5-C6-C7 0°	0.00
2	O1-C2-O3-H11 0°; O1-C2-C4-C5 180°; C4-C5-C6-C7 -179°	8.20
3	O1-C2-O3-H11 1°; O1-C2-C4-C5 175°; C4-C5-C6-C7 -17°	12.68
4	O1-C2-O3-H11 -178°; O1-C2-C4-C5 161°; C4-C5-C6-C7 -42°	21.64
5	O1-C2-O3-H11 179°; O1-C2-C4-C5 -154°; C4-C5-C6-C7 -127°	28.00